Conformers, calculated (isolated molecules, atoms numbered as in the SMILES, hydrogens last, ±0.1 kcal/mol)

**CC(=O)O/C=C\C=C\Cl**

conformer	shape	relative energy (kcal/mol)
1	C1-C2-O4-C5 180°; C2-O4-C5-C6 -180°; C5-C6-C7-C8 180°	0.00
2	C1-C2-O4-C5 -179°; C2-O4-C5-C6 -176°; C5-C6-C7-C8 -2°	2.17
3	C1-C2-O4-C5 4°; C2-O4-C5-C6 -155°; C5-C6-C7-C8 179°	6.65

**CC(=O)O/C=C/C=C/N**

conformer	shape	relative energy (kcal/mol)
1	C1-C2-O4-C5 180°; C2-O4-C5-C6 177°; C5-C6-C7-C8 180°; C7-C8-N9-H17 149°	0.00
2	C1-C2-O4-C5 -177°; C2-O4-C5-C6 -178°; C5-C6-C7-C8 -36°; C7-C8-N9-H17 15°	2.55
3	C1-C2-O4-C5 -180°; C2-O4-C5-C6 -17°; C5-C6-C7-C8 180°; C7-C8-N9-H17 -19°	3.34
4	C1-C2-O4-C5 -179°; C2-O4-C5-C6 -7°; C5-C6-C7-C8 -41°; C7-C8-N9-H17 145°	5.95

**CC(=O)O/C=C/C=C\N**

conformer	shape	relative energy (kcal/mol)
1	C1-C2-O4-C5 179°; C2-O4-C5-C6 178°; C5-C6-C7-C8 178°; C7-C8-N9-H17 -24°	0.00
2	C1-C2-O4-C5 -178°; C2-O4-C5-C6 -161°; C5-C6-C7-C8 -27°; C7-C8-N9-H17 -23°	0.69
3	C1-C2-O4-C5 179°; C2-O4-C5-C6 166°; C5-C6-C7-C8 33°; C7-C8-N9-H17 -164°	2.36
4	C1-C2-O4-C5 -178°; C2-O4-C5-C6 -33°; C5-C6-C7-C8 -34°; C7-C8-N9-H17 -22°	4.81

**CC(=O)O/C=C\C=C/N**

conformer	shape	relative energy (kcal/mol)
1	C1-C2-O4-C5 179°; C2-O4-C5-C6 178°; C5-C6-C7-C8 -178°; C7-C8-N9-H17 23°	0.00
2	C1-C2-O4-C5 179°; C2-O4-C5-C6 177°; C5-C6-C7-C8 178°; C7-C8-N9-H17 -156°	0.02
3	C1-C2-O4-C5 -177°; C2-O4-C5-C6 -129°; C5-C6-C7-C8 47°; C7-C8-N9-H17 152°	1.47
4	C1-C2-O4-C5 176°; C2-O4-C5-C6 178°; C5-C6-C7-C8 -45°; C7-C8-N9-H17 -147°	1.74

**CC(=O)O/C=C\C=C\N**

conformer	shape	relative energy (kcal/mol)
1	C1-C2-O4-C5 -180°; C2-O4-C5-C6 -179°; C5-C6-C7-C8 180°; C7-C8-N9-H17 152°	0.00
2	C1-C2-O4-C5 -178°; C2-O4-C5-C6 -178°; C5-C6-C7-C8 -1°; C7-C8-N9-H17 -152°	2.45
3	C1-C2-O4-C5 -180°; C2-O4-C5-C6 -178°; C5-C6-C7-C8 -1°; C7-C8-N9-H17 -152°	2.80
4	C1-C2-O4-C5 -3°; C2-O4-C5-C6 139°; C5-C6-C7-C8 -180°; C7-C8-N9-H17 18°	5.82

**CC(=O)O/C=C\C=C\Oc1ccccc1**

conformer	shape	relative energy (kcal/mol)
1	C1-C2-O4-C5 -179°; C2-O4-C5-C6 -176°; C5-C6-C7-C8 179°; C7-C8-O9-C10 -154°; C8-O9-C10-C11 -153°	0.00
2	C1-C2-O4-C5 -179°; C2-O4-C5-C6 -178°; C5-C6-C7-C8 179°; C7-C8-O9-C10 152°; C8-O9-C10-C11 -28°	0.01
3	C1-C2-O4-C5 178°; C2-O4-C5-C6 175°; C5-C6-C7-C8 -179°; C7-C8-O9-C10 155°; C8-O9-C10-C11 150°	0.04
4	C1-C2-O4-C5 178°; C2-O4-C5-C6 178°; C5-C6-C7-C8 179°; C7-C8-O9-C10 -2°; C8-O9-C10-C11 -86°	0.44
5	C1-C2-O4-C5 179°; C2-O4-C5-C6 177°; C5-C6-C7-C8 -178°; C7-C8-O9-C10 -1°; C8-O9-C10-C11 -85°	0.44